Conformers of CSC/C=C/S(C)(=O)=O (calculated, isolated molecules, atoms numbered as in the SMILES, hydrogens last, machine-learned potential, ±0.4 kJ/mol):

{"conformer": "1", "shape": "C1-S2-C3-C4 -65°; S2-C3-C4-C5 111°; C4-C5-S6-C7 -115°", "energy_above_the_lowest_kj_per_mol": 0.00}
{"conformer": "2", "shape": "C1-S2-C3-C4 -68°; S2-C3-C4-C5 109°; C4-C5-S6-C7 111°", "energy_above_the_lowest_kj_per_mol": 1.10}
{"conformer": "3", "shape": "C1-S2-C3-C4 -72°; S2-C3-C4-C5 -8°; C4-C5-S6-C7 116°", "energy_above_the_lowest_kj_per_mol": 2.29}
{"conformer": "4", "shape": "C1-S2-C3-C4 -72°; S2-C3-C4-C5 -114°; C4-C5-S6-C7 -111°", "energy_above_the_lowest_kj_per_mol": 5.18}